## Bond dissociation enthalpies (computed, gas phase, 298.15 K, from a machine-learned potential, ±0.02 eV)

### NCCNS(=O)(=O)CC(N)=O

bond	radicals formed	bond dissociation enthalpy (eV)
N-H	[NH]C(=O)CS(=O)(=O)NCCN + [H]	5.007
N-H	NCC[N]S(=O)(=O)CC(N)=O + [H]	4.612
C-N	NCCNS(=O)(=O)C[C]=O + [NH2]	4.525
N-H	[NH]CCNS(=O)(=O)CC(N)=O + [H]	4.426
C-H	NCCNS(=O)(=O)[CH]C(N)=O + [H]	4.300
C-N	[CH2]CN + [NH]S(=O)(=O)CC(N)=O	4.171
C-H	NC[CH]NS(=O)(=O)CC(N)=O + [H]	4.081
C-H	N[CH]CNS(=O)(=O)CC(N)=O + [H]	4.009
C-C	[CH2]S(=O)(=O)NCCN + N[C]=O	3.976
C-N	[NH2] + [CH2]CNS(=O)(=O)CC(N)=O	3.889
C-C	[CH2]N + [CH2]NS(=O)(=O)CC(N)=O	3.589
N-S	[NH]CCN + NC(=O)C[S](=O)=O	3.458
C-S	NCCN[S](=O)=O + [CH2]C(N)=O	3.153

### CSc1ccc(C(C)=O)[nH]1

bond	radicals formed	bond dissociation enthalpy (eV)
C-H	CSc1[c]cc(C(C)=O)[nH]1 + [H]	5.197
C-H	CSc1c[c]c(C(C)=O)[nH]1 + [H]	5.155
C-C	CSc1cc[c][nH]1 + C[C]=O	4.750
C-H	[CH2]C(=O)c1ccc(SC)[nH]1 + [H]	4.204
C-H	[CH2]Sc1ccc(C(C)=O)[nH]1 + [H]	4.112
C-S	C[S] + CC(=O)c1cc[c][nH]1	4.043
N-H	CSC1=CC=C(C(C)=O)[N]1 + [H]	3.873
C-C	CSc1ccc([C]=O)[nH]1 + [CH3]	3.788
C-S	[CH3] + CC(=O)c1ccc([S])[nH]1	2.595

### C#CCC1CCC(N)C1

bond	radicals formed	bond dissociation enthalpy (eV)
C-H	[C]#CCC1CCC(N)C1 + [H]	5.760
C-C	[C]#C + [CH2]C1CCC(N)C1	5.460
N-H	C#CCC1CCC([NH])C1 + [H]	4.362
C-H	C#CCC1[CH]C(N)CC1 + [H]	4.247
C-H	C#CCC1C[CH]C(N)C1 + [H]	4.234
C-H	C#CCC1[CH]CC(N)C1 + [H]	4.218
C-H	C#CC[C]1CCC(N)C1 + [H]	4.188
C-H	C#CCC1CC[C](N)C1 + [H]	3.928
C-H	C#C[CH]C1CCC(N)C1 + [H]	3.874
C-N	C#CCC1C[CH]CC1 + [NH2]	3.647
C-C	C#C[CH2] + NC1C[CH]CC1	3.305

### O=C(CCO)CC1CCC1

bond	radicals formed	bond dissociation enthalpy (eV)
O-H	[O]CCC(=O)CC1CCC1 + [H]	4.664
C-H	O=C(CCO)CC1[CH]CC1 + [H]	4.381
C-H	O=C(CCO)CC1C[CH]C1 + [H]	4.338
C-H	O=C(CCO)C[C]1CCC1 + [H]	4.282
C-O	[CH2]CC(=O)CC1CCC1 + [OH]	4.178
C-H	O=C(C[CH]O)CC1CCC1 + [H]	4.130
C-H	O=C([CH]CO)CC1CCC1 + [H]	4.074
C-H	O=C([CH]C1CCC1)CCO + [H]	3.939
C-C	O=[C]CC1CCC1 + [CH2]CO	3.737
C-C	[CH2]C(=O)CCO + [CH]1CCC1	3.685
C-C	O=[C]CCO + [CH2]C1CCC1	3.657
C-C	[CH2]C(=O)CC1CCC1 + [CH2]O	3.615